Calculated conformers of CC(C)[C@H](O)C(C)(C)c1nsc(S(N)(=O)=O)n1 (isolated molecules, atoms numbered as in the SMILES, hydrogens last, ±0.4 kJ/mol):

conformer: shape | energy above the lowest (kJ/mol)
1: C1-C2-C4-O5 -59°; C2-C4-O5-H26 -89°; C2-C4-C6-C7 -173°; C4-C6-C9-N10 53°; S11-C12-S13-N14 -117°; hydrogen bond O5-H···N10 1.99 Å | 0.00
2: C1-C2-C4-O5 -62°; C2-C4-O5-H26 159°; C2-C4-C6-C7 -47°; C4-C6-C9-N10 -11°; S11-C12-S13-N14 -130°; hydrogen bond O5-H···N10 2.15 Å | 2.00
3: C1-C2-C4-O5 -61°; C2-C4-O5-H26 180°; C2-C4-C6-C7 -42°; C4-C6-C9-N10 130°; S11-C12-S13-N14 -126°; hydrogen bond O5-H···N17 2.02 Å | 2.16
4: C1-C2-C4-O5 78°; C2-C4-O5-H26 -83°; C2-C4-C6-C7 -177°; C4-C6-C9-N10 -133°; S11-C12-S13-N14 -129°; hydrogen bond O5-H···N17 2.00 Å | 5.66
5: C1-C2-C4-O5 177°; C2-C4-O5-H26 -71°; C2-C4-C6-C7 164°; C4-C6-C9-N10 60°; S11-C12-S13-N14 135°; hydrogen bond O5-H···N10 2.25 Å | 6.10